# Reaction enthalpies from bond strengths, computed (gas phase, 298.15 K, bond dissociation enthalpies in kcal/mol, ±0.6 kcal/mol)

CN(C)c1cccc(C(=O)CC(C)(C)C)c1 + OO (hydrogen peroxide) → CN(C)c1cccc(C(=O)O)c1 + CC(C)(C)CO
Broken: C-C in CN(C)c1cccc(C(=O)CC(C)(C)C)c1 83.6, O-O in OO (hydrogen peroxide) 50.1
Formed: C-O in CN(C)c1cccc(C(=O)O)c1 109.4, C-O in CC(C)(C)CO 94.9
ΔH = 133.7 - 204.3 = -70.6 kcal/mol

O=Cc1cccc([N+](=O)[O-])c1-c1ccccc1 + Br (hydrogen bromide) → Brc1ccccc1 (bromobenzene) + O=Cc1cccc([N+](=O)[O-])c1
Broken: C-C in O=Cc1cccc([N+](=O)[O-])c1-c1ccccc1 115.7, Br-H in Br (hydrogen bromide) 87.2
Formed: C-Br in Brc1ccccc1 (bromobenzene) 82.1, C-H in O=Cc1cccc([N+](=O)[O-])c1 116.3
ΔH = 202.9 - 198.4 = 4.5 kcal/mol

C=COC(C=C)c1ccc(OC)cc1 + CCl (chloromethane) → COc1ccc(C)cc1 + C=COC(Cl)C=C
Broken: C-C in C=COC(C=C)c1ccc(OC)cc1 87.1, C-Cl in CCl (chloromethane) 83.6
Formed: C-C in COc1ccc(C)cc1 103.7, C-Cl in C=COC(Cl)C=C 68.6
ΔH = 170.7 - 172.3 = -1.6 kcal/mol

CSCOCC=O + Cl (hydrogen chloride) → O=CCl + COCSC
Broken: C-C in CSCOCC=O 78.9, Cl-H in Cl (hydrogen chloride) 103.0
Formed: C-Cl in O=CCl 82.9, C-H in COCSC 96.9
ΔH = 181.9 - 179.8 = 2.1 kcal/mol